Conformers (computed, isolated molecules, atoms numbered as in the SMILES, hydrogens last, ±0.004 eV):

CO/C(CCCO)=N\CS:

conformer: shape, relative energy (eV)
- 1: C1-O2-C3-C4 11°; O2-C3-C4-C5 85°; C3-C4-C5-C6 49°; C4-C5-C6-O7 50°; C5-C6-O7-H20 -75°; hydrogen bond O7-H···N8 2.08 Å, 0.000
- 2: C1-O2-C3-C4 -1°; O2-C3-C4-C5 92°; C3-C4-C5-C6 84°; C4-C5-C6-O7 -68°; C5-C6-O7-H20 53°; hydrogen bond O7-H···N8 1.97 Å, 0.091
- 3: C1-O2-C3-C4 3°; O2-C3-C4-C5 88°; C3-C4-C5-C6 80°; C4-C5-C6-O7 -68°; C5-C6-O7-H20 60°; hydrogen bond O7-H···N8 2.02 Å, 0.098
- 4: C1-O2-C3-C4 2°; O2-C3-C4-C5 -169°; C3-C4-C5-C6 74°; C4-C5-C6-O7 60°; C5-C6-O7-H20 71°, 0.120
- 5: C1-O2-C3-C4 8°; O2-C3-C4-C5 87°; C3-C4-C5-C6 51°; C4-C5-C6-O7 50°; C5-C6-O7-H20 -78°; hydrogen bond O7-H···N8 2.14 Å, 0.132

CCc1nnc(/C(=C/c2nnon2)C(=O)O)nc1NO:

- 1: C1-C2-C3-N4 103°; N5-C6-C7-C8 -172°; C7-C8-C9-N10 1°; C6-C7-C14-O15 85°; C7-C14-O16-H27 180°; hydrogen bond O20-H···N17 1.96 Å, 0.000
- 2: C1-C2-C3-N4 -103°; N5-C6-C7-C8 -3°; C7-C8-C9-N10 180°; C6-C7-C14-O15 84°; C7-C14-O16-H27 -179°; hydrogen bond O20-H···N17 1.96 Å, 0.020
- 3: C1-C2-C3-N4 97°; N5-C6-C7-C8 -2°; C7-C8-C9-N10 179°; C6-C7-C14-O15 83°; C7-C14-O16-H27 -179°; hydrogen bond O20-H···N17 1.96 Å, 0.020
- 4: C1-C2-C3-N4 97°; N5-C6-C7-C8 179°; C7-C8-C9-N10 175°; C6-C7-C14-O15 92°; C7-C14-O16-H27 180°; hydrogen bond O20-H···N17 1.96 Å, 0.032
- 5: C1-C2-C3-N4 11°; N5-C6-C7-C8 179°; C7-C8-C9-N10 -6°; C6-C7-C14-O15 92°; C7-C14-O16-H27 179°, 0.068

CCc1nnc(/C(=C\c2nnon2)C(=O)O)nc1NO:

- 1: C1-C2-C3-N4 1°; N5-C6-C7-C8 -144°; C7-C8-C9-N10 31°; C6-C7-C14-O15 158°; C7-C14-O16-H27 -1°; hydrogen bond O16-H···N5 1.76 Å; hydrogen bond O20-H···N17 1.98 Å, 0.000
- 2: C1-C2-C3-N4 -103°; N5-C6-C7-C8 144°; C7-C8-C9-N10 -29°; C6-C7-C14-O15 -158°; C7-C14-O16-H27 1°; hydrogen bond O16-H···N5 1.76 Å; hydrogen bond O20-H···N17 1.97 Å, 0.004
- 3: C1-C2-C3-N4 2°; N5-C6-C7-C8 71°; C7-C8-C9-N10 15°; C6-C7-C14-O15 -177°; C7-C14-O16-H27 180°; hydrogen bond O20-H···N17 1.95 Å, 0.073
- 4: C1-C2-C3-N4 2°; N5-C6-C7-C8 -75°; C7-C8-C9-N10 -11°; C6-C7-C14-O15 178°; C7-C14-O16-H27 -179°; hydrogen bond O20-H···N17 1.95 Å, 0.081
- 5: C1-C2-C3-N4 -96°; N5-C6-C7-C8 -64°; C7-C8-C9-N10 -18°; C6-C7-C14-O15 -4°; C7-C14-O16-H27 178°; hydrogen bond O20-H···N17 1.95 Å, 0.092

N#Cc1ccc(/C=N/C(=O)CCC(=O)O)cc1:

- 1: C5-C6-C7-N8 2°; C7-N8-C9-O10 67°; N8-C9-C11-C12 151°; C9-C11-C12-C13 -61°; C11-C12-C13-O14 0°, 0.000
- 2: C5-C6-C7-N8 -177°; C7-N8-C9-O10 55°; N8-C9-C11-C12 34°; C9-C11-C12-C13 60°; C11-C12-C13-O14 -11°, 0.058
- 3: C5-C6-C7-N8 0°; C7-N8-C9-O10 45°; N8-C9-C11-C12 174°; C9-C11-C12-C13 -61°; C11-C12-C13-O14 159°, 0.104
- 4: C5-C6-C7-N8 -180°; C7-N8-C9-O10 -1°; N8-C9-C11-C12 180°; C9-C11-C12-C13 -180°; C11-C12-C13-O14 1°, 0.118
- 5: C5-C6-C7-N8 -177°; C7-N8-C9-O10 -42°; N8-C9-C11-C12 33°; C9-C11-C12-C13 -68°; C11-C12-C13-O14 142°, 0.124

N#Cc1ccc(/C=N\C(=O)CCC(=O)O)cc1:

- 1: C5-C6-C7-N8 176°; C7-N8-C9-O10 90°; N8-C9-C11-C12 -171°; C9-C11-C12-C13 -67°; C11-C12-C13-O14 -19°, 0.000
- 2: C5-C6-C7-N8 11°; C7-N8-C9-O10 80°; N8-C9-C11-C12 -173°; C9-C11-C12-C13 -67°; C11-C12-C13-O14 -21°, 0.001
- 3: C5-C6-C7-N8 153°; C7-N8-C9-O10 95°; N8-C9-C11-C12 -178°; C9-C11-C12-C13 177°; C11-C12-C13-O14 -1°, 0.120
- 4: C5-C6-C7-N8 -25°; C7-N8-C9-O10 94°; N8-C9-C11-C12 -169°; C9-C11-C12-C13 -64°; C11-C12-C13-O14 155°, 0.137

CC(=O)N[C@@H]1C[C@@H](O)C[C@@](Cl)(OC(F)(F)F)C1:

- 1: C1-C2-N4-C5 -179°; C2-N4-C5-C6 -79°; C6-C7-O8-H26 -60°; C9-C10-O12-C13 164°; C10-O12-C13-F14 -78°; N4 on C5 axial; O8 on C7 equatorial; Cl11 on C10 axial; O12 on C10 equatorial, 0.000
- 2: C1-C2-N4-C5 -179°; C2-N4-C5-C6 62°; C6-C7-O8-H26 157°; C9-C10-O12-C13 167°; C10-O12-C13-F14 -77°; N4 on C5 equatorial; O8 on C7 axial; Cl11 on C10 equatorial; O12 on C10 axial, 0.030
- 3: C1-C2-N4-C5 179°; C2-N4-C5-C6 -162°; C6-C7-O8-H26 92°; C9-C10-O12-C13 170°; C10-O12-C13-F14 -82°; N4 on C5 equatorial; O8 on C7 axial; Cl11 on C10 equatorial; O12 on C10 axial; hydrogen bond O8-H···O12 2.07 Å, 0.040
- 4: C1-C2-N4-C5 -180°; C2-N4-C5-C6 -161°; C6-C7-O8-H26 71°; C9-C10-O12-C13 -79°; C10-O12-C13-F14 -86°; N4 on C5 equatorial; O8 on C7 axial; Cl11 on C10 equatorial; O12 on C10 axial; hydrogen bond O8-H···O12 2.17 Å, 0.050
- 5: C1-C2-N4-C5 180°; C2-N4-C5-C6 -81°; C6-C7-O8-H26 51°; C9-C10-O12-C13 -74°; C10-O12-C13-F14 156°; N4 on C5 axial; O8 on C7 equatorial; Cl11 on C10 axial; O12 on C10 equatorial, 0.067